# Conformers (computed, gas phase, atoms numbered as in the SMILES, hydrogens last, from a machine-learned potential, ±0.4 kJ/mol)

## O=C(Cc1ccccc1)[C@H](O)CO

{"conformer": "1", "shape": "O1-C2-C3-C4 -126°; C2-C3-C4-C5 -118°; O1-C2-C10-O11 -7°; C2-C10-O11-H22 9°; C2-C10-C12-O13 55°; hydrogen bond O11-H···O1 1.97 Å", "relative_energy_kj_per_mol": 0.0}
{"conformer": "2", "shape": "O1-C2-C3-C4 -20°; C2-C3-C4-C5 -100°; O1-C2-C10-O11 -6°; C2-C10-O11-H22 10°; C2-C10-C12-O13 56°; hydrogen bond O11-H···O1 1.98 Å", "relative_energy_kj_per_mol": 4.2}
{"conformer": "3", "shape": "O1-C2-C3-C4 -123°; C2-C3-C4-C5 -112°; O1-C2-C10-O11 2°; C2-C10-O11-H22 -4°; C2-C10-C12-O13 173°; hydrogen bond O11-H···O1 1.99 Å; hydrogen bond O13-H···O11 2.22 Å", "relative_energy_kj_per_mol": 5.9}
{"conformer": "4", "shape": "O1-C2-C3-C4 -102°; C2-C3-C4-C5 -116°; O1-C2-C10-O11 -174°; C2-C10-O11-H22 -95°; C2-C10-C12-O13 82°; hydrogen bond O11-H···O13 2.11 Å", "relative_energy_kj_per_mol": 5.9}
{"conformer": "5", "shape": "O1-C2-C3-C4 119°; C2-C3-C4-C5 111°; O1-C2-C10-O11 21°; C2-C10-O11-H22 -20°; C2-C10-C12-O13 173°; hydrogen bond O11-H···O1 2.02 Å; hydrogen bond O13-H···O11 2.21 Å", "relative_energy_kj_per_mol": 8.4}

## CC(=O)O[C@@H]1CC[C@@H](C(N)=O)CC1

{"conformer": "1", "shape": "C1-C2-O4-C5 180°; C2-O4-C5-C6 -158°; C7-C8-C9-N10 -123°; C8-C9-N10-H23 -5°; O4 on C5 equatorial; C9 on C8 equatorial", "relative_energy_kj_per_mol": 0.0}
{"conformer": "2", "shape": "C1-C2-O4-C5 179°; C2-O4-C5-C6 -82°; C7-C8-C9-N10 64°; C8-C9-N10-H23 -10°; O4 on C5 equatorial; C9 on C8 equatorial", "relative_energy_kj_per_mol": 5.5}
{"conformer": "3", "shape": "C1-C2-O4-C5 179°; C2-O4-C5-C6 64°; C7-C8-C9-N10 -119°; C8-C9-N10-H23 -177°; O4 on C5 equatorial; C9 on C8 equatorial", "relative_energy_kj_per_mol": 9.4}
{"conformer": "4", "shape": "C1-C2-O4-C5 -179°; C2-O4-C5-C6 -160°; C7-C8-C9-N10 -104°; C8-C9-N10-H23 179°", "relative_energy_kj_per_mol": 22.2}
{"conformer": "5", "shape": "C1-C2-O4-C5 -179°; C2-O4-C5-C6 -163°; C7-C8-C9-N10 -154°; C8-C9-N10-H23 -3°", "relative_energy_kj_per_mol": 22.8}

## C[Si](C)(C)c1nc2c([nH]1)C[C@H]([N+](=O)[O-])[C@H](COc1cnon1)CC2

{"conformer": "1", "shape": "C1-Si2-C5-N6 58°; C10-C11-N12-O13 -157°; C11-C15-C16-O17 143°; C15-C16-O17-C18 -77°; C16-O17-C18-C19 -179°", "relative_energy_kj_per_mol": 0.0}
{"conformer": "2", "shape": "C1-Si2-C5-N6 -71°; C10-C11-N12-O13 -3°; C11-C15-C16-O17 59°; C15-C16-O17-C18 -172°; C16-O17-C18-C19 176°", "relative_energy_kj_per_mol": 1.1}
{"conformer": "3", "shape": "C1-Si2-C5-N6 59°; C10-C11-N12-O13 2°; C11-C15-C16-O17 56°; C15-C16-O17-C18 78°; C16-O17-C18-C19 -172°", "relative_energy_kj_per_mol": 1.3}